**Computed reaction enthalpies from bond strengths (isolated molecules, 298.15 K, bond dissociation enthalpies in kJ/mol, machine-learned potential, ±2 kJ/mol)**

NC(=O)CNC(=O)C(N)O + Cl → NC(O)C(=O)Cl + NCC(N)=O; broken C-N in NC(=O)CNC(=O)C(N)O 428.4, Cl-H in Cl 431.1; formed C-Cl in NC(O)C(=O)Cl 355.4, N-H in NCC(N)=O 416.9; ΔH 859.5 - 772.3 = 87.2 kJ/mol

NC(=O)CNC(=O)C(N)Oc1ccccc1 + CCl → CCNC(=O)C(N)Oc1ccccc1 + NC(=O)Cl; broken C-C in NC(=O)CNC(=O)C(N)Oc1ccccc1 342.8, C-Cl in CCl 349.7; formed C-C in CCNC(=O)C(N)Oc1ccccc1 349.7, C-Cl in NC(=O)Cl 353.2; ΔH 692.5 - 702.9 = -10.4 kJ/mol

NC(Br)C(=O)NCCO + Br → BrBr + NCC(=O)NCCO; broken Br-C in NC(Br)C(=O)NCCO 250.9, Br-H in Br 364.7; formed Br-Br in BrBr 192.5, C-H in NCC(=O)NCCO 366.3; ΔH 615.6 - 558.8 = 56.8 kJ/mol

NC(Br)C(=O)NCCc1ccccc1 + Cl → ClCCc1ccccc1 + NC(=O)C(N)Br; broken C-N in NC(Br)C(=O)NCCc1ccccc1 417.9, Cl-H in Cl 431.1; formed C-Cl in ClCCc1ccccc1 357.8, N-H in NC(=O)C(N)Br 472.7; ΔH 849.0 - 830.5 = 18.5 kJ/mol